Calculated reaction enthalpies from bond strengths (isolated molecules, 298.15 K, bond dissociation enthalpies in kJ/mol, from a machine-learned potential, ±2 kJ/mol)

C=CCCC(=N)CCl + OO -> N=C(CO)CCl + C=CCO
Broken: C-C in C=CCCC(=N)CCl 276.4, O-O in OO 209.5
Formed: C-O in N=C(CO)CCl 366.5, C-O in C=CCO 331.2
ΔH = 485.9 - 697.7 = -211.8 kJ/mol